**Geometry and vibrations of COC1CCN(C=O)CC1, C7H13NO2 (computed, isolated molecules, Å, at the energy minimum)**

23
C7H13NO2
O -0.653 0.785 3.648
H 0.728 -1.730 -1.272
H 2.039 -0.762 0.549
H -0.295 -1.774 0.950
C -0.951 -0.544 -2.755
H -1.159 0.177 -3.541
H -1.893 -0.828 -2.282
C 0.177 1.079 2.809
N 0.056 0.877 1.478
C 0.395 -0.787 -0.822
C -0.690 -1.068 0.217
H 1.946 1.633 1.100
H -1.599 0.887 0.220
H 1.133 1.559 3.069
H -0.496 -1.436 -3.197
H -1.557 -1.538 -0.248
H -1.789 0.011 1.750
C -1.110 0.212 0.926
H 0.767 1.909 -0.186
O -0.065 0.077 -1.851
C 1.577 -0.084 -0.171
C 1.123 1.182 0.546
H 2.314 0.163 -0.935

Harmonic vibrations (cm^-1): 37, 56, 130, 145, 230, 287, 308, 325, 341, 396, 429, 490, 531, 656, 682, 809, 819, 858, 924, 939, 1012, 1016, 1026, 1051, 1106, 1122, 1152, 1182, 1189, 1203, 1223, 1250, 1283, 1314, 1365, 1369, 1381, 1391, 1399, 1418, 1427, 1472, 1479, 1483, 1489, 1495, 1505, 1508, 1519, 1744, 2975, 2993, 3002, 3041, 3045, 3048, 3053, 3064, 3100, 3102, 3110, 3138, 3139
Zero-point energy: 126.9 kcal/mol
Entropy at 298.15 K (vibrations below 60 cm^-1 counted as 60): 409.3 J/(mol K)
Rotational constants (GHz): 2.960, 0.819, 0.728